Bond strengths (computed, gas phase, 298.15 K, ±0.5 kcal/mol):

**C#CCC1CCC=C1S(C)(=O)=O**

bond	radicals formed	bond dissociation enthalpy (kcal/mol)
C-H	[C]#CCC1CCC=C1S(C)(=O)=O + hydrogen atom ([H])	133.1
C-C	[C]#C + [CH2]C1CCC=C1S(C)(=O)=O	126.5
C-H	C#CCC1CC[C]=C1S(C)(=O)=O + hydrogen atom ([H])	115.3
C-H	C#CCC1CCC=C1S([CH2])(=O)=O + hydrogen atom ([H])	103.8
C-H	C#CCC1[CH]CC=C1S(C)(=O)=O + hydrogen atom ([H])	97.2
C-H	C#C[CH]C1CCC=C1S(C)(=O)=O + hydrogen atom ([H])	89.3
C-S	C#CCC1[C]=CCC1 + C[S](=O)=O	86.0
C-H	C#CC[C]1CCC=C1S(C)(=O)=O + hydrogen atom ([H])	85.4
C-H	C#CCC1C[CH]C=C1S(C)(=O)=O + hydrogen atom ([H])	83.7
C-S	C#CCC1CCC=C1[S](=O)=O + methyl radical ([CH3])	71.8
C-C	C#C[CH2] + CS(=O)(=O)C1=CCC[CH]1	65.9

**Sc1cc(-c2ccccc2)[nH]n1**

bond	radicals formed	bond dissociation enthalpy (kcal/mol)
C-C	Sc1c[c][nH]n1 + phenyl radical ([c]1ccccc1)	125.7
C-H	Sc1[c]c(-c2ccccc2)[nH]n1 + hydrogen atom ([H])	121.0
C-H	Sc1cc(-c2cc[c]cc2)[nH]n1 + hydrogen atom ([H])	113.2
C-H	Sc1cc(-c2c[c]ccc2)[nH]n1 + hydrogen atom ([H])	112.9
C-H	Sc1cc(-c2[c]cccc2)[nH]n1 + hydrogen atom ([H])	111.9
N-H	SC1=N[N]C(c2ccccc2)=C1 + hydrogen atom ([H])	94.1
C-S	sulfanyl radical ([SH]) + [c]1cc(-c2ccccc2)[nH]n1	92.3
S-H	[S]c1cc(-c2ccccc2)[nH]n1 + hydrogen atom ([H])	80.7